## Calculated acidities (isolated molecules, 298.15 K, machine-learned potential, ±0.02 eV)

### OB(O)C1CC(Cl)N1

{"ion_formed": "[O-]B(O)C1CC(Cl)N1", "atom": "O", "deprotonation_enthalpy_ev": 15.197}

### [N-]=[N+]=CC(=O)CC1CC1

{"ion_formed": "[N-]=[N+]=CC(=O)[CH-]C1CC1", "atom": "C", "deprotonation_enthalpy_ev": 15.665}

### N#Cc1ccnc(N)c1

{"ion_formed": "N#Cc1ccnc([NH-])c1", "atom": "N", "deprotonation_enthalpy_ev": 15.139}

### C=CC1CCC(N)CC1

{"ion_formed": "C=CC1CCC([NH-])CC1", "atom": "N", "deprotonation_enthalpy_ev": 17.034}

### CC(C)C(=O)CC(=O)O

{"ion_formed": "CC(C)C(=O)[CH-]C(=O)O", "atom": "C", "deprotonation_enthalpy_ev": 14.292}
{"ion_formed": "CC(C)C(=O)CC(=O)[O-]", "atom": "O", "deprotonation_enthalpy_ev": 14.545}